**Computed proton affinities (isolated molecules, 298.15 K, ±0.5 kcal/mol)**

**NNc1cncnc1F**

ion formed	atom	proton affinity (kcal/mol)
NNc1c[nH+]cnc1F	N	220.0
NNc1cnc[nH+]c1F	N	210.2
[NH3+]Nc1cncnc1F	N	199.2
N[NH2+]c1cncnc1F	N	196.4

**COC(CCl)(CC(N)=O)OC**

ion formed	atom	proton affinity (kcal/mol)
COC(CCl)(CC(N)=[OH+])OC	O	218.1